**Conformers of C=C[C@H]1CCC[C@H](OS(=O)(=O)O)C1 (computed, isolated molecules, atoms numbered as in the SMILES, hydrogens last, ±0.4 kJ/mol)**

conformer: shape, relative energy (kJ/mol)
- 1: C1-C2-C3-C4 120°; C6-C7-O8-S9 142°; C7-O8-S9-O10 175°; O8-S9-O12-H25 -83°; C2 on C3 equatorial; O8 on C7 axial, 0.00
- 2: C1-C2-C3-C4 -2°; C6-C7-O8-S9 142°; C7-O8-S9-O10 175°; O8-S9-O12-H25 -82°; C2 on C3 equatorial; O8 on C7 axial, 0.85
- 3: C1-C2-C3-C4 -123°; C6-C7-O8-S9 165°; C7-O8-S9-O10 -25°; O8-S9-O12-H25 89°; C2 on C3 equatorial; O8 on C7 axial, 1.69
- 4: C1-C2-C3-C4 -122°; C6-C7-O8-S9 74°; C7-O8-S9-O10 160°; O8-S9-O12-H25 -90°; C2 on C3 equatorial; O8 on C7 axial, 2.14
- 5: C1-C2-C3-C4 -133°; C6-C7-O8-S9 100°; C7-O8-S9-O10 -176°; O8-S9-O12-H25 83°; C2 on C3 axial; O8 on C7 equatorial, 4.22